**Binding of pairs of molecules, calculated (isolated molecules, best geometry found, against the relaxed molecules far apart, machine-learned potential, ±0.1 kcal/mol)**

pair                        energy gained on contact (kcal/mol)  closest contact
C[C@@H](F)N(C)C with CS     3.4                                  N···H 2.58 Å
CO/C=C/C=O with CC#N        7.4                                  O···H 2.30 Å
N=C(O)C[SiH3] with CC(N)=O  16.5                                 H···O 1.66 Å